# Enthalpies of homolysis, calculated (gas phase, 298.15 K, from a machine-learned potential, ±0.5 kcal/mol)

## CS(=O)(=O)N1CC(C(=O)O)CC1=O

| bond | radicals formed | enthalpy of homolysis (kcal/mol) |
| --- | --- | --- |
| N-S | C[S](=O)=O + O=C1CC(C(=O)O)C[N]1 | 76.8 |
| C-S | [CH3] (methyl radical) + O=C(O)C1CC(=O)N([S](=O)=O)C1 | 78.5 |
| C-C | CS(=O)(=O)N1C[CH]CC1=O + O=[C]O | 89.4 |
| C-H | CS(=O)(=O)N1C[C](C(=O)O)CC1=O + [H] (hydrogen atom) | 91.1 |
| C-H | CS(=O)(=O)N1[CH]C(C(=O)O)CC1=O + [H] (hydrogen atom) | 95.1 |
| C-H | CS(=O)(=O)N1CC(C(=O)O)[CH]C1=O + [H] (hydrogen atom) | 95.8 |
| C-H | [CH2]S(=O)(=O)N1CC(C(=O)O)CC1=O + [H] (hydrogen atom) | 105.0 |
| C-O | CS(=O)(=O)N1CC([C]=O)CC1=O + [OH] (hydroxyl radical) | 110.1 |
| O-H | CS(=O)(=O)N1CC(C([O])=O)CC1=O + [H] (hydrogen atom) | 110.6 |

## CC(CN)CCS

| bond | radicals formed | enthalpy of homolysis (kcal/mol) |
| --- | --- | --- |
| C-S | [CH2]CC(C)CN + [SH] (sulfanyl radical) | 74.6 |
| C-C | C[CH]CCS + [CH2]N | 80.4 |
| C-C | [CH2]C(C)CN + [CH2]S | 82.9 |
| C-N | [CH2]C(C)CCS + [NH2] (amino radical) | 85.6 |
| S-H | CC(CN)CC[S] + [H] (hydrogen atom) | 86.7 |
| C-C | C[CH]CN + [CH2]CS | 87.1 |
| C-C | [CH3] (methyl radical) + NC[CH]CCS | 88.3 |
| C-H | CC(CN)C[CH]S + [H] (hydrogen atom) | 91.6 |
| C-H | CC([CH]N)CCS + [H] (hydrogen atom) | 92.4 |
| C-H | C[C](CN)CCS + [H] (hydrogen atom) | 96.2 |
| C-H | CC([CH]CS)CN + [H] (hydrogen atom) | 97.7 |
| N-H | CC(C[NH])CCS + [H] (hydrogen atom) | 99.1 |
| C-H | [CH2]C(CN)CCS + [H] (hydrogen atom) | 100.8 |

## COC(=O)COC(=O)CC(=O)O

| bond | radicals formed | enthalpy of homolysis (kcal/mol) |
| --- | --- | --- |
| C-O | [CH2]C(=O)OC + [O]C(=O)CC(=O)O | 84.5 |
| C-C | [CH2]C(=O)OCC(=O)OC + O=[C]O | 86.0 |
| C-C | COC(=O)CO[C]=O + [CH2]C(=O)O | 88.2 |
| C-O | [CH3] (methyl radical) + [O]C(=O)COC(=O)CC(=O)O | 89.6 |
| C-C | CO[C]=O + [CH2]OC(=O)CC(=O)O | 91.1 |
| C-H | COC(=O)COC(=O)[CH]C(=O)O + [H] (hydrogen atom) | 92.7 |
| C-H | COC(=O)[CH]OC(=O)CC(=O)O + [H] (hydrogen atom) | 93.5 |
| C-H | [CH2]OC(=O)COC(=O)CC(=O)O + [H] (hydrogen atom) | 99.6 |
| C-O | C[O] (methoxy radical) + O=[C]COC(=O)CC(=O)O | 100.2 |
| C-O | COC(=O)C[O] + O=[C]CC(=O)O | 101.8 |
| C-O | COC(=O)COC(=O)C[C]=O + [OH] (hydroxyl radical) | 108.8 |
| O-H | COC(=O)COC(=O)CC([O])=O + [H] (hydrogen atom) | 110.2 |

## CC(=O)COC(=O)c1cccc(C#N)c1

| bond | radicals formed | enthalpy of homolysis (kcal/mol) |
| --- | --- | --- |
| C-C | C[C]=O (acetyl radical) + [CH2]OC(=O)c1cccc(C#N)c1 | 81.6 |
| C-O | [CH2]C(C)=O + N#Cc1cccc(C([O])=O)c1 | 83.4 |
| C-C | [CH3] (methyl radical) + N#Cc1cccc(C(=O)OC[C]=O)c1 | 85.9 |
| C-H | CC(=O)[CH]OC(=O)c1cccc(C#N)c1 + [H] (hydrogen atom) | 90.8 |
| C-H | [CH2]C(=O)COC(=O)c1cccc(C#N)c1 + [H] (hydrogen atom) | 96.8 |
| C-O | CC(=O)C[O] + N#Cc1cccc([C]=O)c1 | 100.4 |
| C-C | CC(=O)CO[C]=O + N#Cc1c[c]ccc1 | 108.9 |
| C-H | CC(=O)COC(=O)c1c[c]cc(C#N)c1 + [H] (hydrogen atom) | 113.7 |
| C-H | CC(=O)COC(=O)c1[c]ccc(C#N)c1 + [H] (hydrogen atom) | 114.5 |
| C-H | CC(=O)COC(=O)c1cc[c]c(C#N)c1 + [H] (hydrogen atom) | 114.7 |
| C-H | CC(=O)COC(=O)c1[c]c(C#N)ccc1 + [H] (hydrogen atom) | 115.7 |
| C-C | CC(=O)COC(=O)c1c[c]ccc1 + [C]#N | 133.2 |

## O=C(C[N+](=O)[O-])NCC(F)(F)F

| bond | radicals formed | enthalpy of homolysis (kcal/mol) |
| --- | --- | --- |
| C-N | [CH2]C(=O)NCC(F)(F)F + O=[N+][O-] | 54.5 |
| C-C | O=[C]NCC(F)(F)F + [CH2][N+](=O)[O-] | 86.0 |
| C-C | [CH2]NC(=O)C[N+](=O)[O-] + F[C](F)F | 92.1 |
| C-H | O=C(C[N+](=O)[O-])N[CH]C(F)(F)F + [H] (hydrogen atom) | 95.7 |
| C-H | O=C([CH][N+](=O)[O-])NCC(F)(F)F + [H] (hydrogen atom) | 96.3 |
| C-N | [NH]C(=O)C[N+](=O)[O-] + [CH2]C(F)(F)F | 99.3 |
| C-N | O=[C]C[N+](=O)[O-] + [NH]CC(F)(F)F | 99.9 |
| N-H | O=C(C[N+](=O)[O-])[N]CC(F)(F)F + [H] (hydrogen atom) | 110.7 |
| C-F | O=C(C[N+](=O)[O-])NC[C](F)F + [F] (fluorine atom) | 127.6 |

## CC(=O)Oc1cc(C(=O)O)no1

| bond | radicals formed | enthalpy of homolysis (kcal/mol) |
| --- | --- | --- |
| C-O | C[C]=O (acetyl radical) + [O]c1cc(C(=O)O)no1 | 66.3 |
| C-C | [CH3] (methyl radical) + O=[C]Oc1cc(C(=O)O)no1 | 97.3 |
| C-H | [CH2]C(=O)Oc1cc(C(=O)O)no1 + [H] (hydrogen atom) | 98.6 |
| C-O | CC([O])=O + O=C(O)c1c[c]on1 | 106.2 |
| C-C | CC(=O)Oc1c[c]no1 + O=[C]O | 106.2 |
| C-O | CC(=O)Oc1cc([C]=O)no1 + [OH] (hydroxyl radical) | 109.7 |
| O-H | CC(=O)Oc1cc(C([O])=O)no1 + [H] (hydrogen atom) | 111.6 |
| C-H | CC(=O)Oc1[c]c(C(=O)O)no1 + [H] (hydrogen atom) | 123.9 |